## Heats of reaction (calculated, gas phase, 298.15 K, ±3 kJ/mol)

reaction                                                                                                             type                                        ΔH (kJ/mol)  Gibbs energy of reaction (kJ/mol)
CC(=O)CCC(=O)OO[N+](=O)[O-] + CN (methylamine) ⇌ CN=C(C)CCC(=O)OO[N+](=O)[O-] + O (water)                            imine formation with methylamine            -5.9         -0.7
CC(=O)CCC(=O)OO[N+](=O)[O-] + CO (methanol) ⇌ COC(C)(O)CCC(=O)OO[N+](=O)[O-]                                         addition of methanol to the carbonyl group  -31.4        27.7
CC(=O)OCC(=O)OO[N+](=O)[O-] + C (methane) ⇌ CC(=O)OO[N+](=O)[O-] (peroxyacetyl nitrate) + COC(C)=O (methyl acetate)  exchange of groups with methane             -0.3         -14.2
CC(=O)OCC(=O)OO[N+](=O)[O-] + C (methane) ⇌ CC (ethane) + O=COCC(=O)OO[N+](=O)[O-]                                   exchange of groups with methane             45.6         44.1
CC(=O)OO[N+](=O)[O-] (peroxyacetyl nitrate) + C (methane) ⇌ CC (ethane) + O=COO[N+](=O)[O-]                          exchange of groups with methane             48.0         47.4
CC(=O)OO[N+](=O)[O-] (peroxyacetyl nitrate) + ClCl (chlorine) ⇌ O=C(CCl)OO[N+](=O)[O-] + Cl (hydrogen chloride)      chlorination of a saturated carbon          -85.8        -82.2
CC(C)(C)CC(=O)OO[N+](=O)[O-] + C (methane) ⇌ CC(=O)OO[N+](=O)[O-] (peroxyacetyl nitrate) + CC(C)(C)C (neopentane)    exchange of groups with methane             9.3          1.7
CC(C)(C)CC(=O)OO[N+](=O)[O-] + ClCl (chlorine) ⇌ CC(C)(CCl)CC(=O)OO[N+](=O)[O-] + Cl (hydrogen chloride)             chlorination of a saturated carbon          -120.8       -117.4
CN(C)CC(=O)OO[N+](=O)[O-] + C (methane) ⇌ CC(=O)OO[N+](=O)[O-] (peroxyacetyl nitrate) + CN(C)C (trimethylamine)      exchange of groups with methane             5.9          -2.5
CN(C)CC(=O)OO[N+](=O)[O-] + ClCl (chlorine) ⇌ CN(CCl)CC(=O)OO[N+](=O)[O-] + Cl (hydrogen chloride)                   chlorination of a saturated carbon          -138.1       -134.9
COC(=O)CC(=O)OO[N+](=O)[O-] + C (methane) ⇌ CCC(=O)OO[N+](=O)[O-] + COC=O (methyl formate)                           exchange of groups with methane             19.2         9.2
COC(=O)CC(=O)OO[N+](=O)[O-] + ClCl (chlorine) ⇌ COC(=O)C(Cl)C(=O)OO[N+](=O)[O-] + Cl (hydrogen chloride)             chlorination of a saturated carbon          -85.3        -82.8
COCC(=O)OO[N+](=O)[O-] + ClCl (chlorine) ⇌ COC(Cl)C(=O)OO[N+](=O)[O-] + Cl (hydrogen chloride)                       chlorination of a saturated carbon          -115.9       -112.8
COCC(=O)OO[N+](=O)[O-] + C (methane) ⇌ CC(=O)OO[N+](=O)[O-] (peroxyacetyl nitrate) + COC (dimethyl ether)            exchange of groups with methane             3.3          -5.6
COCCC(=O)OO[N+](=O)[O-] + C (methane) ⇌ CCCOC + O=COO[N+](=O)[O-]                                                    exchange of groups with methane             46.8         36.9
COCCC(=O)OO[N+](=O)[O-] + ClCl (chlorine) ⇌ COCC(Cl)C(=O)OO[N+](=O)[O-] + Cl (hydrogen chloride)                     chlorination of a saturated carbon          -96.7        -94.9